Interaction energies (computed, gas phase, molecules kept rigid in the shapes that they have in contact, zero with the same shapes far apart, ±0.1 kcal/mol)

N=C(N)CCCl and C1CO1, H···O:

distance (Å): interaction energy (kcal/mol)
1.65: -2.9
1.85: -6.2
2.05: -6.9
2.25: -6.5
2.45: -5.7
2.75: -4.5
3.05: -3.5
3.55: -2.3
4.05: -1.6
5.05: -0.8
6.05: -0.4
8.05: -0.2

C=C=CC=O and c1ccncc1, C···C:

2.95: -2.8
3.15: -4.9
3.35: -5.3
3.55: -5.1
3.75: -4.5
4.05: -3.5
4.35: -2.7
4.85: -1.7
5.35: -1.1
6.35: -0.6
7.35: -0.3
9.35: -0.1